Tautomers (computed, isolated molecules, 298.15 K, ±1.7 to 4 kJ/mol):

| tautomer A | tautomer B | ΔH (A to B) (kJ/mol) | ΔG (A to B) (kJ/mol) |
| --- | --- | --- | --- |
| COC(=O)c1c[nH]nn1 | COC(=O)c1cnn[nH]1 | -5.7 | -5.5 |
| COC(=O)c1c[nH]nn1 | COC(=O)c1cn[nH]n1 | -12.1 | -12.2 |
| COC(=O)c1c[nH]nn1 | COC(O)=C1C=NN=N1 | 113.9 | 115.1 |
| COC(=O)c1c[nH]nn1 | COC(=O)C1C=NN=N1 | 115.9 | 114.3 |
| COC(=O)c1cc(C(=O)C2(O)CC(C)CN2)cc2nn[nH]c12 | COC(=O)c1cc(C(=O)C2(O)CC(C)CN2)cc2[nH]nnc12 | 33.1 | 33.2 |
| COC(=O)c1cc(C(=O)C2(O)CC(C)CN2)cc2nn[nH]c12 | COC(=O)c1cc(=C(O)C2(O)CC(C)CN2)cc2c1=NN=N2 | 157.3 | 157.1 |
| COC(=O)c1cc(C(=O)C2(O)CC(C)CN2)cc2nn[nH]c12 | COC(=O)C1=CC(C(=O)C2(O)CC(C)CN2)C=C2N=NN=C21 | 200.4 | 199.2 |
| COC(=O)c1cc(C(=O)Nc2ccccn2)n[nH]1 | COC(=O)C1=CC(C(=O)Nc2ccccn2)N=N1 | 144.5 | 144.0 |
| COC(=O)c1cc(C(=O)Nc2ccccn2)n[nH]1 | COC(O)=C1C=C(C(=O)N=c2cccc[nH]2)N=N1 | 181.7 | 184.2 |
| COC(=O)c1cc(C(=O)Nc2ccccn2)n[nH]1 | COC(=O)C1=CC(C(=O)N=c2cccc[nH]2)N=N1 | 182.0 | 182.9 |
| COC(=O)c1cc(C(=O)Nc2ccccn2)n[nH]1 | COC(O)=C1C=C(C(=O)Nc2ccccn2)N=N1 | 126.4 | 127.7 |
| COC(=O)c1cc(F)cc(O)c1[Si](C)(C)C | COC(=O)C1=CC(F)=CC(=O)C1[Si](C)(C)C | 27.2 | 28.0 |